# Calculated geometry (gas phase, Å, at the energy minimum)

20
C6H10ClFO2
C -0.1646 -1.6366 -1.2641
H 0.2418 0.4700 -1.4434
H -2.1523 -0.4231 0.2181
O 2.4061 -0.0026 -0.4786
H -2.2465 0.1023 -1.4621
C 2.2894 0.0443 1.9104
O 0.3918 -0.1084 0.5286
H 0.8745 -1.9253 -1.4004
H 3.3689 0.0952 1.8461
C -0.2621 -0.2135 -0.7621
C 1.7237 -0.0343 0.5116
C -1.8129 1.6570 -0.0697
F -1.3028 2.5050 -1.0470
H -0.6356 -2.3182 -0.5566
Cl 1.8535 -1.3922 2.8620
H -0.6736 -1.7229 -2.2231
H 1.8917 0.9131 2.4269
H -2.8536 1.9327 0.0919
C -1.6927 0.2262 -0.5306
H -1.2447 1.8313 0.8423
SMILES: C[C@@H](CCF)OC(=O)CCl